**Proton affinities (computed, gas phase, 298.15 K, ±0.018 eV)**

CC(O)(O)CCO

| ion formed | atom | proton affinity (eV) |
| --- | --- | --- |
| CC(O)([OH2+])CCO | O | 8.908 |
| CC(O)(O)CC[OH2+] | O | 8.900 |

CC(O)(O)CF

| ion formed | atom | proton affinity (eV) |
| --- | --- | --- |
| CC(O)([OH2+])CF | O | 8.064 |

CC(O)(O)CO

| ion formed | atom | proton affinity (eV) |
| --- | --- | --- |
| CC(O)([OH2+])CO | O | 8.336 |
| CC(O)(O)C[OH2+] | O | 8.272 |